# Conformers (computed, gas phase, atoms numbered as in the SMILES, hydrogens last, from a machine-learned potential, ±0.4 kJ/mol)

## O=C(O)c1nc2ccc(Cl)cc2[nH]1

conformer: shape | relative energy (kJ/mol)
- 1: O1-C2-O3-H14 180°; O1-C2-C4-N5 180°; hydrogen bond O3-H···N5 2.16 Å | 0.00
- 2: O1-C2-O3-H14 0°; O1-C2-C4-N5 180° | 9.87
- 3: O1-C2-O3-H14 0°; O1-C2-C4-N5 -1° | 18.48

## COC(=O)CC(=O)Nc1cnc2c(Cl)scc2n1

- 1: C1-O2-C3-O4 1°; O2-C3-C5-C6 -141°; C3-C5-C6-O7 151°; C5-C6-N8-C9 -180°; C6-N8-C9-C10 6°; hydrogen bond N8-H···O4 1.94 Å | 0.00
- 2: C1-O2-C3-O4 0°; O2-C3-C5-C6 -179°; C3-C5-C6-O7 178°; C5-C6-N8-C9 -180°; C6-N8-C9-C10 1°; hydrogen bond N8-H···O4 1.88 Å | 0.99
- 3: C1-O2-C3-O4 2°; O2-C3-C5-C6 166°; C3-C5-C6-O7 117°; C5-C6-N8-C9 2°; C6-N8-C9-C10 173° | 9.59
- 4: C1-O2-C3-O4 -4°; O2-C3-C5-C6 -15°; C3-C5-C6-O7 113°; C5-C6-N8-C9 8°; C6-N8-C9-C10 180° | 10.42

## COc1ccc(CCO)[nH]1

- 1: C1-O2-C3-C4 1°; C5-C6-C7-C8 126°; C6-C7-C8-O9 67°; C7-C8-O9-H20 -177°; hydrogen bond N10-H···O9 2.25 Å | 0.00
- 2: C1-O2-C3-C4 -1°; C5-C6-C7-C8 97°; C6-C7-C8-O9 -60°; C7-C8-O9-H20 46° | 1.45
- 3: C1-O2-C3-C4 -1°; C5-C6-C7-C8 97°; C6-C7-C8-O9 59°; C7-C8-O9-H20 -69° | 2.75
- 4: C1-O2-C3-C4 -1°; C5-C6-C7-C8 104°; C6-C7-C8-O9 176°; C7-C8-O9-H20 65° | 9.95
- 5: C1-O2-C3-C4 1°; C5-C6-C7-C8 -106°; C6-C7-C8-O9 178°; C7-C8-O9-H20 62° | 11.26